Conformers, calculated (gas phase, atoms numbered as in the SMILES, hydrogens last, from a machine-learned potential, ±0.004 eV)

**CS(=O)(=O)[C@H]1c2nnccc2N[C@H]1CCC1CCCCC1**

conformer	shape	relative energy (eV)
1	C1-S2-C5-C6 70°; N12-C13-C14-C15 -64°; C13-C14-C15-C16 -57°; C14-C15-C16-C17 -54°; C15 on C16 equatorial	0.000
2	C1-S2-C5-C6 69°; N12-C13-C14-C15 -75°; C13-C14-C15-C16 65°; C14-C15-C16-C17 178°; C15 on C16 equatorial	0.068
3	C1-S2-C5-C6 65°; N12-C13-C14-C15 -161°; C13-C14-C15-C16 48°; C14-C15-C16-C17 56°; C15 on C16 equatorial	0.080
4	C1-S2-C5-C6 62°; N12-C13-C14-C15 -153°; C13-C14-C15-C16 -178°; C14-C15-C16-C17 -58°; C15 on C16 equatorial	0.114
5	C1-S2-C5-C6 -36°; N12-C13-C14-C15 -63°; C13-C14-C15-C16 -56°; C14-C15-C16-C17 -55°; C15 on C16 equatorial	0.116

**CS(=O)(=O)[C@H]1c2nnccc2N[C@@H]1CCC1CCCCC1**

conformer	shape	relative energy (eV)
1	C1-S2-C5-C6 68°; N12-C13-C14-C15 64°; C13-C14-C15-C16 173°; C14-C15-C16-C17 -174°; C15 on C16 equatorial	0.000
2	C1-S2-C5-C6 67°; N12-C13-C14-C15 172°; C13-C14-C15-C16 172°; C14-C15-C16-C17 61°; C15 on C16 equatorial	0.017
3	C1-S2-C5-C6 67°; N12-C13-C14-C15 64°; C13-C14-C15-C16 173°; C14-C15-C16-C17 61°; C15 on C16 equatorial	0.035
4	C1-S2-C5-C6 67°; N12-C13-C14-C15 -57°; C13-C14-C15-C16 179°; C14-C15-C16-C17 63°; C15 on C16 equatorial	0.058
5	C1-S2-C5-C6 67°; N12-C13-C14-C15 -66°; C13-C14-C15-C16 69°; C14-C15-C16-C17 179°; C15 on C16 equatorial	0.067

**CS[C@H]1C[C@@H](OCCP(C)C)NCS1**

conformer	shape	relative energy (eV)
1	C1-S2-C3-C4 -58°; C4-C5-O6-C7 -171°; C5-O6-C7-C8 79°; O6-C7-C8-P9 178°; C7-C8-P9-C10 77°	0.000
2	C1-S2-C3-C4 -58°; C4-C5-O6-C7 -168°; C5-O6-C7-C8 178°; O6-C7-C8-P9 -77°; C7-C8-P9-C10 -59°	0.022
3	C1-S2-C3-C4 179°; C4-C5-O6-C7 -172°; C5-O6-C7-C8 77°; O6-C7-C8-P9 177°; C7-C8-P9-C10 75°	0.052
4	C1-S2-C3-C4 179°; C4-C5-O6-C7 -175°; C5-O6-C7-C8 -114°; O6-C7-C8-P9 -180°; C7-C8-P9-C10 -80°	0.063
5	C1-S2-C3-C4 170°; C4-C5-O6-C7 72°; C5-O6-C7-C8 106°; O6-C7-C8-P9 179°; C7-C8-P9-C10 178°; S2 on C3 equatorial; O6 on C5 equatorial	0.084

**OB(O/C=N/[C@H]1C[C@H]2CCCCC[C@@H]2N1)c1cnsn1**

conformer	shape	relative energy (eV)
1	H21-O1-B2-O3 0°; O1-B2-O3-C4 1°; B2-O3-C4-N5 -1°; C4-N5-C6-C7 -117°; O1-B2-C16-C17 -1°; hydrogen bond O1-H···N5 1.83 Å	0.000
2	H21-O1-B2-O3 0°; O1-B2-O3-C4 1°; B2-O3-C4-N5 -1°; C4-N5-C6-C7 -116°; O1-B2-C16-C17 -179°; hydrogen bond O1-H···N5 1.84 Å	0.029
3	H21-O1-B2-O3 0°; O1-B2-O3-C4 0°; B2-O3-C4-N5 0°; C4-N5-C6-C7 -113°; O1-B2-C16-C17 -179°; hydrogen bond O1-H···N5 1.86 Å	0.136
4	H21-O1-B2-O3 -6°; O1-B2-O3-C4 155°; B2-O3-C4-N5 -47°; C4-N5-C6-C7 -122°; O1-B2-C16-C17 -20°	0.204
5	H21-O1-B2-O3 6°; O1-B2-O3-C4 -156°; B2-O3-C4-N5 45°; C4-N5-C6-C7 116°; O1-B2-C16-C17 21°	0.279